**Geometry (calculated, isolated molecules, Å, at the energy minimum)**

CP(C)[C@H]1C(=O)NC(=O)[C@H]1c1ccco1, C10H12NO3P:

27
CP(C)[C@H]1C(=O)NC(=O)[C@H]1c1ccco1
C -1.8668 2.4026 0.8386
P -1.1925 0.7096 0.6366
C 0.0601 0.7202 1.9821
C -0.1048 0.9851 -0.8712
C 0.9877 1.9894 -0.6028
O 0.8946 3.1839 -0.4585
N 2.1754 1.2806 -0.4868
C 2.0745 -0.0657 -0.7758
O 2.9609 -0.8708 -0.6553
C 0.6608 -0.2902 -1.3025
C 0.0772 -1.5885 -0.8839
C 0.4298 -2.5461 0.0092
C -0.6107 -3.5304 -0.0341
C -1.5035 -3.0941 -0.9530
O -1.0985 -1.9124 -1.4908
H -2.5598 2.6161 0.0256
H -1.0933 3.1681 0.8601
H -2.4307 2.4232 1.7713
H 0.6663 1.6271 1.9979
H -0.4772 0.6453 2.9274
H 0.7059 -0.1539 1.9019
H -0.7699 1.3583 -1.6480
H 3.0401 1.7127 -0.2036
H 0.7530 -0.2870 -2.3935
H 1.3285 -2.5588 0.5991
H -0.6771 -4.4381 0.5380
H -2.4300 -3.4861 -1.3280

Rotational constants (GHz): 0.816, 0.492, 0.374

C=CO[C@H](Br)/C=C\C(C)(C)C, C9H15BrO:

26
C=CO[C@H](Br)/C=C\C(C)(C)C
C -0.7975 -1.5072 3.6717
C -1.8154 -1.7840 2.8615
O -2.1060 -1.2115 1.6551
C -1.1994 -0.3094 1.1302
Br -1.3676 1.4615 2.0552
C -1.5275 -0.1186 -0.3035
C -0.7231 0.2067 -1.3203
C 0.7428 0.5501 -1.4097
C 1.5721 0.2325 -0.1696
C 1.3265 -0.2159 -2.6011
C 0.8302 2.0556 -1.6926
H -0.0704 -0.7343 3.4820
H -0.7137 -2.0724 4.5859
H -2.5568 -2.5326 3.0934
H -0.1801 -0.6030 1.3436
H -2.5815 -0.2596 -0.5086
H -1.2246 0.2956 -2.2803
H 2.6140 0.4887 -0.3652
H 1.5357 -0.8297 0.0752
H 1.2494 0.8150 0.6932
H 0.7750 0.0062 -3.5152
H 1.2846 -1.2921 -2.4314
H 2.3683 0.0669 -2.7567
H 1.8705 2.3483 -1.8423
H 0.2707 2.3160 -2.5917
H 0.4237 2.6272 -0.8585

Rotational constants (GHz): 1.190, 0.475, 0.407

CC(=O)OCC[C@H](Br)[S@@](C)=O, C6H11BrO3S:

22
CC(=O)OCC[C@H](Br)[S@@](C)=O
C 2.2152 0.1495 2.1807
C 0.7994 0.6175 2.0815
O 0.3975 1.7211 2.3420
O -0.0080 -0.3744 1.6325
C -1.3671 0.0103 1.3937
C -1.5083 0.7500 0.0782
C -1.2389 -0.0582 -1.1777
Br -2.4437 -1.5746 -1.3564
S 0.4742 -0.7062 -1.2445
C 0.4950 -0.9969 -3.0170
O 1.3426 0.4777 -1.0243
H 2.6099 0.0845 1.1671
H 2.7924 0.8655 2.7551
H 2.2606 -0.8371 2.6341
H -1.9285 -0.9203 1.3914
H -1.7102 0.6469 2.2055
H -0.8252 1.6010 0.0710
H -2.5241 1.1417 0.0060
H -1.3908 0.5554 -2.0636
H 1.4872 -1.3754 -3.2491
H -0.2606 -1.7315 -3.2849
H 0.3313 -0.0463 -3.5215

Rotational constants (GHz): 1.125, 0.459, 0.366